**Conformers (computed, gas phase, atoms numbered as in the SMILES, hydrogens last, machine-learned potential, ±0.004 eV)**

**CS[C@H]1CCC[C@H](CC[C@@H]2CS2)O1**

conformer: shape, relative energy (eV)
1: C1-S2-C3-C4 177°; C6-C7-C8-C9 -52°; C7-C8-C9-C10 -65°; C8-C9-C10-C11 -79°; S2 on C3 axial; C8 on C7 equatorial, 0.000
2: C1-S2-C3-C4 177°; C6-C7-C8-C9 -67°; C7-C8-C9-C10 171°; C8-C9-C10-C11 29°; S2 on C3 axial; C8 on C7 equatorial, 0.022
3: C1-S2-C3-C4 173°; C6-C7-C8-C9 -176°; C7-C8-C9-C10 -56°; C8-C9-C10-C11 -81°, 0.040
4: C1-S2-C3-C4 175°; C6-C7-C8-C9 -178°; C7-C8-C9-C10 -179°; C8-C9-C10-C11 152°; S2 on C3 equatorial; C8 on C7 axial, 0.062
5: C1-S2-C3-C4 74°; C6-C7-C8-C9 168°; C7-C8-C9-C10 67°; C8-C9-C10-C11 -97°; S2 on C3 axial; C8 on C7 equatorial, 0.083

**NC(=O)[C@H]1CC[C@H]2NCCC[C@H]21**

1: H13-N1-C2-O3 11°; N1-C2-C4-C5 -34°; C6 on C7 equatorial; C4 on C12 axial; hydrogen bond N1-H···N8 2.19 Å, 0.000
2: H13-N1-C2-O3 0°; N1-C2-C4-C5 150°; C6 on C7 equatorial; C4 on C12 axial, 0.057
3: H13-N1-C2-O3 -171°; N1-C2-C4-C5 161°; C6 on C7 axial; C4 on C12 equatorial, 0.081
4: H13-N1-C2-O3 -3°; N1-C2-C4-C5 23°; C6 on C7 axial; C4 on C12 equatorial, 0.138
5: H13-N1-C2-O3 10°; N1-C2-C4-C5 -50°; hydrogen bond N1-H···N8 2.10 Å, 0.172

**NC(=O)[C@H]1CC[C@H]2NCCC[C@@H]21**

1: H13-N1-C2-O3 -177°; N1-C2-C4-C5 144°; C6 on C7 equatorial; C4 on C12 equatorial, 0.000
2: H13-N1-C2-O3 -1°; N1-C2-C4-C5 138°; C6 on C7 equatorial; C4 on C12 equatorial, 0.021
3: H13-N1-C2-O3 174°; N1-C2-C4-C5 -42°; C6 on C7 equatorial; C4 on C12 equatorial, 0.111
4: H13-N1-C2-O3 -173°; N1-C2-C4-C5 146°, 0.294